Enthalpies of homolysis of CC(C)CCCC(F)(F)F, computed (isolated molecules, 298.15 K, machine-learned potential, ±2 kJ/mol)

bond: radicals formed, enthalpy of homolysis (kJ/mol)
- C-C: C[CH]C + [CH2]CCC(F)(F)F, 366.6
- C-C: [CH3] + C[CH]CCCC(F)(F)F, 368.6
- C-C: [CH2]C(C)C + [CH2]CC(F)(F)F, 376.4
- C-C: [CH2]CC(C)C + [CH2]C(F)(F)F, 389.3
- C-H: C[C](C)CCCC(F)(F)F + [H], 405.3
- C-H: CC(C)[CH]CCC(F)(F)F + [H], 415.6
- C-H: CC(C)C[CH]CC(F)(F)F + [H], 416.8
- C-H: [CH2]C(C)CCCC(F)(F)F + [H], 425.8
- C-C: [CH2]CCC(C)C + F[C](F)F, 426.6
- C-H: CC(C)CC[CH]C(F)(F)F + [H], 426.9
- C-F: CC(C)CCC[C](F)F + [F], 535.4